# Calculated enthalpies of isomers (gas phase, 298.15 K)

## C12H26NP (±1 kJ/mol)

isomer: ΔH relative to the lowest isomer listed (kJ/mol)
C[C@H]1CC[C@H](N)C[C@H]([C@@H](C)P(C)C)C1: 7.2
C[C@H]1CC[C@@H](N)C[C@H]([C@H](C)P(C)C)C1: 2.3
C[C@H]1CC[C@H](N)C[C@@H]([C@H](C)P(C)C)C1: 1.7
C[C@H]1CC[C@H](N)C[C@H]([C@H](C)P(C)C)C1: 0.0

## C7H17NO2Si (±2 kJ/mol)

COCC[C@H](N=O)[Si](C)(C)C: 318.2
C[Si](C)(C)N(O)[C@H]1CCCO1: 176.4
CO[C@H]1OCN[C@H]1[Si](C)(C)C: 132.9
COCN(C=O)C[Si](C)(C)C: 98.3
C[Si](C)(C)C[C@H](CO)C(N)=O: 0.0

## C6H11BrOS (±0.8 kJ/mol)

CC[C@]1(O)CC[C@@H](Br)S1: 6.0
CC[C@]1(O)CC[C@H](Br)S1: 0.0

## C13H17F3N2OS (±1.3 kJ/mol)

C[C@H]1CC[C@H]1/C=C(\OC(F)(F)F)c1[nH]ccc1[C@H](N)S: 5.2
C[C@H]1CC[C@@H]1/C=C(/OC(F)(F)F)c1[nH]ccc1[C@H](N)S: 2.4
C[C@H]1CC[C@@H]1/C=C(/OC(F)(F)F)c1[nH]ccc1[C@@H](N)S: 0.1
C[C@H]1CC[C@H]1/C=C(\OC(F)(F)F)c1[nH]ccc1[C@@H](N)S: 0.0